Conformers, calculated (isolated molecules, atoms numbered as in the SMILES, hydrogens last, from a machine-learned potential, ±0.4 kJ/mol)

**C[C@H]([P@@](C)[C@@]1(S(=O)(=O)Nc2c[nH]cn2)CCNN1)[Si](C)(C)C**

conformer	shape	energy above the lowest (kJ/mol)
1	C1-C2-P3-C4 55°; C2-P3-C5-S6 -42°; P3-C5-S6-O7 -51°; C5-S6-N9-C10 -77°; S6-N9-C10-C11 -64°; hydrogen bond N17-H···N14 2.22 Å	0.0
2	C1-C2-P3-C4 -15°; C2-P3-C5-S6 -59°; P3-C5-S6-O7 51°; C5-S6-N9-C10 -70°; S6-N9-C10-C11 -54°	8.5
3	C1-C2-P3-C4 54°; C2-P3-C5-S6 177°; P3-C5-S6-O7 54°; C5-S6-N9-C10 -75°; S6-N9-C10-C11 -55°	14.4
4	C1-C2-P3-C4 -58°; C2-P3-C5-S6 66°; P3-C5-S6-O7 172°; C5-S6-N9-C10 -72°; S6-N9-C10-C11 -49°; hydrogen bond N17-H···O7 2.23 Å	15.5
5	C1-C2-P3-C4 -37°; C2-P3-C5-S6 168°; P3-C5-S6-O7 20°; C5-S6-N9-C10 65°; S6-N9-C10-C11 73°; hydrogen bond N18-H···N14 2.10 Å	22.1

**COC[C@H](CO)C(=O)NCc1ccccc1**

conformer	shape	energy above the lowest (kJ/mol)
1	C1-O2-C3-C4 175°; O2-C3-C4-C5 59°; C3-C4-C5-O6 -69°; C4-C5-O6-H25 47°; C3-C4-C7-O8 -62°; hydrogen bond O6-H···O2 1.95 Å; hydrogen bond N9-H···O6 2.00 Å	0.0
2	C1-O2-C3-C4 77°; O2-C3-C4-C5 -172°; C3-C4-C5-O6 171°; C4-C5-O6-H25 59°; C3-C4-C7-O8 142°; hydrogen bond O6-H···O8 1.96 Å; hydrogen bond N9-H···O2 1.97 Å	2.0
3	C1-O2-C3-C4 177°; O2-C3-C4-C5 -56°; C3-C4-C5-O6 76°; C4-C5-O6-H25 -52°; C3-C4-C7-O8 40°; hydrogen bond O6-H···O2 1.99 Å	6.6
4	C1-O2-C3-C4 170°; O2-C3-C4-C5 53°; C3-C4-C5-O6 165°; C4-C5-O6-H25 179°; C3-C4-C7-O8 -22°; hydrogen bond N9-H···O6 1.98 Å	8.9
5	C1-O2-C3-C4 -178°; O2-C3-C4-C5 -62°; C3-C4-C5-O6 167°; C4-C5-O6-H25 -76°; C3-C4-C7-O8 -12°; hydrogen bond N9-H···O6 2.00 Å	11.4

**NC(=O)[C@H]1O[C@H]1Oc1ccccc1**

conformer	shape	energy above the lowest (kJ/mol)
1	H14-N1-C2-O3 8°; N1-C2-C4-O5 1°; O5-C6-O7-C8 -87°; C6-O7-C8-C9 -160°	0.0
2	H14-N1-C2-O3 8°; N1-C2-C4-O5 -3°; O5-C6-O7-C8 163°; C6-O7-C8-C9 -24°	4.7